# Effects of one substituent, calculated (gas phase, 298.15 K, ±2 kJ/mol)

## Bond dissociation enthalpy

substituent	molecule	product	bond dissociation enthalpy (kJ/mol)
methoxycarbonyl	C#Cc1cccc(C(=O)OC)c1	C#Cc1[c]c(C(=O)OC)ccc1 + [H]	481
cyclopropyl	C#Cc1cccc(C2CC2)c1	C#Cc1[c]c(C2CC2)ccc1 + [H]	474
acetyl	C#Cc1cccc(C(C)=O)c1	C#Cc1[c]c(C(C)=O)ccc1 + [H]	473
carbamoyl	C#Cc1cccc(C(N)=O)c1	C#Cc1[c]c(C(N)=O)ccc1 + [H]	469
methoxy	C#Cc1cccc(OC)c1	C#Cc1[c]c(OC)ccc1 + [H]	477
ethynyl	C#Cc1cccc(C#C)c1	C#Cc1[c]c(C#C)ccc1 + [H]	482
methyl	C#Cc1cccc(C)c1	C#Cc1[c]c(C)ccc1 + [H]	476
nitro	C#Cc1cccc([N+](=O)[O-])c1	C#Cc1[c]c([N+](=O)[O-])ccc1 + [H]	489
tert-butyl	C#Cc1cccc(C(C)(C)C)c1	C#Cc1[c]c(C(C)(C)C)ccc1 + [H]	471
acetamido	C#Cc1cccc(NC(C)=O)c1	C#Cc1[c]c(NC(C)=O)ccc1 + [H]	478
cyano	C#Cc1cccc(C#N)c1	C#Cc1[c]c(C#N)ccc1 + [H]	485
amino	C#Cc1cccc(N)c1	C#Cc1[c]c(N)ccc1 + [H]	479
bromo	C#Cc1cccc(Br)c1	C#Cc1[c]c(Br)ccc1 + [H]	482
phenyl	C#Cc1cccc(-c2ccccc2)c1	C#Cc1[c]c(-c2ccccc2)ccc1 + [H]	476
chloro	C#Cc1cccc(Cl)c1	C#Cc1[c]c(Cl)ccc1 + [H]	484
mercapto	C#Cc1cccc(S)c1	C#Cc1[c]c(S)ccc1 + [H]	477
formyl	C#Cc1cccc(C=O)c1	C#Cc1[c]c(C=O)ccc1 + [H]	480
trifluoromethyl	C#Cc1cccc(C(F)(F)F)c1	C#Cc1[c]c(C(F)(F)F)ccc1 + [H]	483
benzyl	C#Cc1cccc(Cc2ccccc2)c1	C#Cc1[c]c(Cc2ccccc2)ccc1 + [H]	476
aminomethyl	C#Cc1cccc(CN)c1	C#Cc1[c]c(CN)ccc1 + [H]	476
fluoro	C#Cc1cccc(F)c1	C#Cc1[c]c(F)ccc1 + [H]	488
methylsulfonyl	C#Cc1cccc(S(C)(=O)=O)c1	C#Cc1[c]c(S(C)(=O)=O)ccc1 + [H]	484
hydroxy	C#Cc1cccc(O)c1	C#Cc1[c]c(O)ccc1 + [H]	480
dimethylamino	C#Cc1cccc(N(C)C)c1	C#Cc1[c]c(N(C)C)ccc1 + [H]	471
vinyl	C#Cc1cccc(C=C)c1	C#Cc1[c]c(C=C)ccc1 + [H]	475
H	ethynylbenzene, C#Cc1ccccc1	C#Cc1[c]cccc1 + [H]	477
acetoxy	C#Cc1cccc(OC(C)=O)c1	C#Cc1[c]c(OC(C)=O)ccc1 + [H]	486
carboxy	C#Cc1cccc(C(=O)O)c1	C#Cc1[c]c(C(=O)O)ccc1 + [H]	482
hydroxymethyl	C#Cc1cccc(CO)c1	C#Cc1[c]c(CO)ccc1 + [H]	477
isopropyl	C#Cc1cccc(C(C)C)c1	C#Cc1[c]c(C(C)C)ccc1 + [H]	474
ethyl	C#Cc1cccc(CC)c1	C#Cc1[c]c(CC)ccc1 + [H]	476
methylthio	C#Cc1cccc(SC)c1	C#Cc1[c]c(SC)ccc1 + [H]	474

substituent	molecule	product	bond dissociation enthalpy (kJ/mol)
hydroxymethyl	CN(CC(C)(C)C)C(=O)CCO	[CH3] + CC(C)(C)C[N]C(=O)CCO	370
isopropyl	CC(C)CC(=O)N(C)CC(C)(C)C	CC(C)CC(=O)[N]CC(C)(C)C + [CH3]	365
carbamoyl	CN(CC(C)(C)C)C(=O)CC(N)=O	[CH3] + CC(C)(C)C[N]C(=O)CC(N)=O	371
4-chlorophenyl	CN(CC(C)(C)C)C(=O)Cc1ccc(Cl)cc1	[CH3] + CC(C)(C)C[N]C(=O)Cc1ccc(Cl)cc1	370
ethyl	CCCC(=O)N(C)CC(C)(C)C	CCCC(=O)[N]CC(C)(C)C + [CH3]	365
chloro	CN(CC(C)(C)C)C(=O)CCl	[CH3] + CC(C)(C)C[N]C(=O)CCl	366
methoxy	COCC(=O)N(C)CC(C)(C)C	COCC(=O)[N]CC(C)(C)C + [CH3]	367
fluoromethyl	CN(CC(C)(C)C)C(=O)CCF	[CH3] + CC(C)(C)C[N]C(=O)CCF	368
methoxycarbonyl	COC(=O)CC(=O)N(C)CC(C)(C)C	COC(=O)CC(=O)[N]CC(C)(C)C + [CH3]	361
cyclopropyl	CN(CC(C)(C)C)C(=O)CC1CC1	[CH3] + CC(C)(C)C[N]C(=O)CC1CC1	364
vinyl	C=CCC(=O)N(C)CC(C)(C)C	C=CCC(=O)[N]CC(C)(C)C + [CH3]	365
mercapto	CN(CC(C)(C)C)C(=O)CS	[CH3] + CC(C)(C)C[N]C(=O)CS	366
amino	CN(CC(C)(C)C)C(=O)CN	[CH3] + CC(C)(C)C[N]C(=O)CN	364
methylsulfonyl	CN(CC(C)(C)C)C(=O)CS(C)(=O)=O	[CH3] + CC(C)(C)C[N]C(=O)CS(C)(=O)=O	373
acetoxy	CC(=O)OCC(=O)N(C)CC(C)(C)C	CC(=O)OCC(=O)[N]CC(C)(C)C + [CH3]	364
hydroxy	CN(CC(C)(C)C)C(=O)CO	[CH3] + CC(C)(C)C[N]C(=O)CO	371
acetamido	CC(=O)NCC(=O)N(C)CC(C)(C)C	CC(=O)NCC(=O)[N]CC(C)(C)C + [CH3]	372
bromo	CN(CC(C)(C)C)C(=O)CBr	[CH3] + CC(C)(C)C[N]C(=O)CBr	367
acetyl	CC(=O)CC(=O)N(C)CC(C)(C)C	CC(=O)CC(=O)[N]CC(C)(C)C + [CH3]	375
carboxy	CN(CC(C)(C)C)C(=O)CC(=O)O	[CH3] + CC(C)(C)C[N]C(=O)CC(=O)O	378
dimethylamino	CN(C)CC(=O)N(C)CC(C)(C)C	CN(C)CC(=O)[N]CC(C)(C)C + [CH3]	370
fluoro	CN(CC(C)(C)C)C(=O)CF	[CH3] + CC(C)(C)C[N]C(=O)CF	366
ethynyl	C#CCC(=O)N(C)CC(C)(C)C	C#CCC(=O)[N]CC(C)(C)C + [CH3]	366
nitro	CN(CC(C)(C)C)C(=O)C[N+](=O)[O-]	[CH3] + CC(C)(C)C[N]C(=O)C[N+](=O)[O-]	364
phenyl	CN(CC(C)(C)C)C(=O)Cc1ccccc1	[CH3] + CC(C)(C)C[N]C(=O)Cc1ccccc1	366
tert-butyl	CN(CC(C)(C)C)C(=O)CC(C)(C)C	[CH3] + CC(C)(C)C[N]C(=O)CC(C)(C)C	361
methylthio	CSCC(=O)N(C)CC(C)(C)C	CSCC(=O)[N]CC(C)(C)C + [CH3]	366
H	CC(=O)N(C)CC(C)(C)C	CC(=O)[N]CC(C)(C)C + [CH3]	364
aminomethyl	CN(CC(C)(C)C)C(=O)CCN	[CH3] + CC(C)(C)C[N]C(=O)CCN	367
formyl	CN(CC(C)(C)C)C(=O)CC=O	[CH3] + CC(C)(C)C[N]C(=O)CC=O	370
benzyl	CN(CC(C)(C)C)C(=O)CCc1ccccc1	[CH3] + CC(C)(C)C[N]C(=O)CCc1ccccc1	362
cyano	CN(CC(C)(C)C)C(=O)CC#N	[CH3] + CC(C)(C)C[N]C(=O)CC#N	369
methyl	CCC(=O)N(C)CC(C)(C)C	CCC(=O)[N]CC(C)(C)C + [CH3]	364
trifluoromethyl	CN(CC(C)(C)C)C(=O)CC(F)(F)F	[CH3] + CC(C)(C)C[N]C(=O)CC(F)(F)F	369

## Deprotonation enthalpy

substituent	molecule	product	deprotonation enthalpy (kJ/mol)
carbamoyl	N#CCCC(N)C(N)=O	N#CCCC([NH-])C(N)=O	1537
4-fluorophenyl	N#CCCC(N)c1ccc(F)cc1	N#CCCC([NH-])c1ccc(F)cc1	1565
hydroxy	N#CCCC(N)O	N#CCCC([NH-])O	1561
cyano	N#CCCC(N)C#N	N#CCCC([NH-])C#N	1531
methyl	CC(N)CCC#N	CC([NH-])CCC#N	1597
H	N#CCCCN	N#CCCC[NH-]	1608